Computed enthalpies of isomers of C5H13NO (gas phase, 298.15 K, ±0.3 kcal/mol):

isomer,enthalpy above the lowest of these (kcal/mol)
CCOCN(C)C,18.1
CCCNCOC,15.1
COCCCCN,14.5
COC[C@@H](C)CN,12.7
C[C@@H](CO)N(C)C,11.9
CCCOCCN,10.6
CCCNCCO,7.8
CC(C)COCN,4.9
CC(C)CNCO,3.7
CC[C@@H](CN)CO,1.9
C[C@@H](CN)CCO,0.9
CCC[C@@H](N)CO,0.0